Computed bond strengths (isolated molecules, 298.15 K, some bonds left out, machine-learned potential, ±0.5 kcal/mol)

CC(=O)NC(C)(C)CCl

{"bond": "C-C", "radicals_formed": "C[C](CCl)NC(C)=O + methyl radical ([CH3])", "bond_dissociation_enthalpy_kcal_per_mol": 83.1}
{"bond": "C-C", "radicals_formed": "C[C](C)NC(C)=O + [CH2]Cl", "bond_dissociation_enthalpy_kcal_per_mol": 84.5}
{"bond": "C-Cl", "radicals_formed": "[CH2]C(C)(C)NC(C)=O + chlorine atom ([Cl])", "bond_dissociation_enthalpy_kcal_per_mol": 87.4}
{"bond": "C-C", "radicals_formed": "methyl radical ([CH3]) + CC(C)(CCl)N[C]=O", "bond_dissociation_enthalpy_kcal_per_mol": 88.3}
{"bond": "C-N", "radicals_formed": "CC([NH])=O + C[C](C)CCl", "bond_dissociation_enthalpy_kcal_per_mol": 92.7}
{"bond": "C-N", "radicals_formed": "acetyl radical (C[C]=O) + CC(C)([NH])CCl", "bond_dissociation_enthalpy_kcal_per_mol": 96.3}
{"bond": "C-H", "radicals_formed": "[CH2]C(=O)NC(C)(C)CCl + hydrogen atom ([H])", "bond_dissociation_enthalpy_kcal_per_mol": 98.6}
{"bond": "C-H", "radicals_formed": "CC(=O)NC(C)(C)[CH]Cl + hydrogen atom ([H])", "bond_dissociation_enthalpy_kcal_per_mol": 99.0}
{"bond": "C-H", "radicals_formed": "[CH2]C(C)(CCl)NC(C)=O + hydrogen atom ([H])", "bond_dissociation_enthalpy_kcal_per_mol": 103.0}

CP(C)C1C=CCC1

{"bond": "C-P", "radicals_formed": "C[P]C + [CH]1C=CCC1", "bond_dissociation_enthalpy_kcal_per_mol": 57.3}
{"bond": "C-P", "radicals_formed": "methyl radical ([CH3]) + C[P]C1C=CCC1", "bond_dissociation_enthalpy_kcal_per_mol": 74.4}
{"bond": "C-H", "radicals_formed": "CP(C)[C]1C=CCC1 + hydrogen atom ([H])", "bond_dissociation_enthalpy_kcal_per_mol": 81.6}
{"bond": "C-H", "radicals_formed": "CP(C)C1C=C[CH]C1 + hydrogen atom ([H])", "bond_dissociation_enthalpy_kcal_per_mol": 83.9}
{"bond": "C-H", "radicals_formed": "CP(C)C1[CH]CC=C1 + hydrogen atom ([H])", "bond_dissociation_enthalpy_kcal_per_mol": 95.3}
{"bond": "C-H", "radicals_formed": "[CH2]P(C)C1C=CCC1 + hydrogen atom ([H])", "bond_dissociation_enthalpy_kcal_per_mol": 96.9}
{"bond": "C-H", "radicals_formed": "CP(C)C1C=[C]CC1 + hydrogen atom ([H])", "bond_dissociation_enthalpy_kcal_per_mol": 113.6}
{"bond": "C-H", "radicals_formed": "CP(C)C1[C]=CCC1 + hydrogen atom ([H])", "bond_dissociation_enthalpy_kcal_per_mol": 113.6}

C#Cc1cccc(CCO)c1

{"bond": "C-C", "radicals_formed": "C#Cc1cccc([CH2])c1 + [CH2]O", "bond_dissociation_enthalpy_kcal_per_mol": 75.7}
{"bond": "C-H", "radicals_formed": "C#Cc1cccc([CH]CO)c1 + hydrogen atom ([H])", "bond_dissociation_enthalpy_kcal_per_mol": 90.0}
{"bond": "C-H", "radicals_formed": "C#Cc1cccc(C[CH]O)c1 + hydrogen atom ([H])", "bond_dissociation_enthalpy_kcal_per_mol": 95.3}
{"bond": "C-O", "radicals_formed": "C#Cc1cccc(C[CH2])c1 + hydroxyl radical ([OH])", "bond_dissociation_enthalpy_kcal_per_mol": 95.5}
{"bond": "C-C", "radicals_formed": "C#Cc1c[c]ccc1 + [CH2]CO", "bond_dissociation_enthalpy_kcal_per_mol": 104.2}
{"bond": "O-H", "radicals_formed": "C#Cc1cccc(CC[O])c1 + hydrogen atom ([H])", "bond_dissociation_enthalpy_kcal_per_mol": 105.8}
{"bond": "C-H", "radicals_formed": "C#Cc1c[c]cc(CCO)c1 + hydrogen atom ([H])", "bond_dissociation_enthalpy_kcal_per_mol": 112.8}
{"bond": "C-H", "radicals_formed": "C#Cc1cc[c]c(CCO)c1 + hydrogen atom ([H])", "bond_dissociation_enthalpy_kcal_per_mol": 112.9}
{"bond": "C-H", "radicals_formed": "C#Cc1[c]c(CCO)ccc1 + hydrogen atom ([H])", "bond_dissociation_enthalpy_kcal_per_mol": 113.8}
{"bond": "C-H", "radicals_formed": "C#Cc1[c]ccc(CCO)c1 + hydrogen atom ([H])", "bond_dissociation_enthalpy_kcal_per_mol": 114.3}
{"bond": "C-H", "radicals_formed": "[C]#Cc1cccc(CCO)c1 + hydrogen atom ([H])", "bond_dissociation_enthalpy_kcal_per_mol": 130.9}
{"bond": "C-C", "radicals_formed": "[C]#C + OCCc1c[c]ccc1", "bond_dissociation_enthalpy_kcal_per_mol": 139.5}

CS(=O)(=O)c1ccnc2nccnc12

{"bond": "C-S", "radicals_formed": "methyl radical ([CH3]) + O=[S](=O)c1ccnc2nccnc12", "bond_dissociation_enthalpy_kcal_per_mol": 73.4}
{"bond": "C-S", "radicals_formed": "C[S](=O)=O + [c]1ccnc2nccnc12", "bond_dissociation_enthalpy_kcal_per_mol": 80.2}
{"bond": "C-H", "radicals_formed": "[CH2]S(=O)(=O)c1ccnc2nccnc12 + hydrogen atom ([H])", "bond_dissociation_enthalpy_kcal_per_mol": 104.4}
{"bond": "C-H", "radicals_formed": "CS(=O)(=O)c1ccnc2n[c]cnc12 + hydrogen atom ([H])", "bond_dissociation_enthalpy_kcal_per_mol": 106.4}
{"bond": "C-H", "radicals_formed": "CS(=O)(=O)c1c[c]nc2nccnc12 + hydrogen atom ([H])", "bond_dissociation_enthalpy_kcal_per_mol": 106.9}
{"bond": "C-H", "radicals_formed": "CS(=O)(=O)c1ccnc2nc[c]nc12 + hydrogen atom ([H])", "bond_dissociation_enthalpy_kcal_per_mol": 107.3}
{"bond": "C-H", "radicals_formed": "CS(=O)(=O)c1[c]cnc2nccnc12 + hydrogen atom ([H])", "bond_dissociation_enthalpy_kcal_per_mol": 115.9}

CCOC(=O)CC(C)=O

{"bond": "C-C", "radicals_formed": "[CH2]C(=O)OCC + acetyl radical (C[C]=O)", "bond_dissociation_enthalpy_kcal_per_mol": 78.1}
{"bond": "C-C", "radicals_formed": "CCOC(=O)C[C]=O + methyl radical ([CH3])", "bond_dissociation_enthalpy_kcal_per_mol": 85.2}
{"bond": "C-C", "radicals_formed": "CCO[C]=O + [CH2]C(C)=O", "bond_dissociation_enthalpy_kcal_per_mol": 85.8}
{"bond": "C-O", "radicals_formed": "ethyl radical ([CH2]C) + CC(=O)CC([O])=O", "bond_dissociation_enthalpy_kcal_per_mol": 90.6}
{"bond": "C-C", "radicals_formed": "methyl radical ([CH3]) + [CH2]OC(=O)CC(C)=O", "bond_dissociation_enthalpy_kcal_per_mol": 90.8}
{"bond": "C-H", "radicals_formed": "CCOC(=O)[CH]C(C)=O + hydrogen atom ([H])", "bond_dissociation_enthalpy_kcal_per_mol": 92.1}
{"bond": "C-H", "radicals_formed": "[CH2]C(=O)CC(=O)OCC + hydrogen atom ([H])", "bond_dissociation_enthalpy_kcal_per_mol": 96.1}
{"bond": "C-H", "radicals_formed": "C[CH]OC(=O)CC(C)=O + hydrogen atom ([H])", "bond_dissociation_enthalpy_kcal_per_mol": 98.1}
{"bond": "C-O", "radicals_formed": "CC[O] + CC(=O)C[C]=O", "bond_dissociation_enthalpy_kcal_per_mol": 100.1}
{"bond": "C-H", "radicals_formed": "[CH2]COC(=O)CC(C)=O + hydrogen atom ([H])", "bond_dissociation_enthalpy_kcal_per_mol": 102.9}

C=C(COC=CC#CC)c1ccncc1

{"bond": "C-O", "radicals_formed": "[CH2]C(=C)c1ccncc1 + CC#CC=C[O]", "bond_dissociation_enthalpy_kcal_per_mol": 43.5}
{"bond": "C-H", "radicals_formed": "C=C([CH]OC=CC#CC)c1ccncc1 + hydrogen atom ([H])", "bond_dissociation_enthalpy_kcal_per_mol": 83.6}
{"bond": "C-H", "radicals_formed": "[CH2]C#CC=COCC(=C)c1ccncc1 + hydrogen atom ([H])", "bond_dissociation_enthalpy_kcal_per_mol": 87.3}
{"bond": "C-C", "radicals_formed": "C=[C]c1ccncc1 + [CH2]OC=CC#CC", "bond_dissociation_enthalpy_kcal_per_mol": 92.1}
{"bond": "C-H", "radicals_formed": "C=C(COC=[C]C#CC)c1ccncc1 + hydrogen atom ([H])", "bond_dissociation_enthalpy_kcal_per_mol": 101.2}
{"bond": "C-O", "radicals_formed": "C=C(C[O])c1ccncc1 + [CH]=CC#CC", "bond_dissociation_enthalpy_kcal_per_mol": 104.2}
{"bond": "C-H", "radicals_formed": "C=C(COC=CC#CC)c1c[c]ncc1 + hydrogen atom ([H])", "bond_dissociation_enthalpy_kcal_per_mol": 107.5}
{"bond": "C-H", "radicals_formed": "C=C(CO[C]=CC#CC)c1ccncc1 + hydrogen atom ([H])", "bond_dissociation_enthalpy_kcal_per_mol": 108.8}
{"bond": "C-H", "radicals_formed": "[CH]=C(COC=CC#CC)c1ccncc1 + hydrogen atom ([H])", "bond_dissociation_enthalpy_kcal_per_mol": 112.2}
{"bond": "C-H", "radicals_formed": "C=C(COC=CC#CC)c1[c]cncc1 + hydrogen atom ([H])", "bond_dissociation_enthalpy_kcal_per_mol": 113.0}
{"bond": "C-C", "radicals_formed": "C=[C]COC=CC#CC + [c]1ccncc1", "bond_dissociation_enthalpy_kcal_per_mol": 114.5}
{"bond": "C-C", "radicals_formed": "[C]#CC=COCC(=C)c1ccncc1 + methyl radical ([CH3])", "bond_dissociation_enthalpy_kcal_per_mol": 119.2}
{"bond": "C-C", "radicals_formed": "[CH]=COCC(=C)c1ccncc1 + [C]#CC", "bond_dissociation_enthalpy_kcal_per_mol": 139.6}